Bond dissociation enthalpies, calculated (isolated molecules, 298.15 K, from a machine-learned potential, ±0.6 kcal/mol)

CC(=O)OCCC(CC(=O)O)C(N)=O:

| bond | radicals formed | bond dissociation enthalpy (kcal/mol) |
| --- | --- | --- |
| C-C | [CH3] + NC(=O)C(CCO[C]=O)CC(=O)O | 93.8 |
| C-O | C[C]=O + NC(=O)C(CC[O])CC(=O)O | 99.0 |
| C-O | CC([O])=O + [CH2]CC(CC(=O)O)C(N)=O | 89.4 |
| C-C | [CH2]OC(C)=O + [CH2]C(CC(=O)O)C(N)=O | 90.8 |
| C-C | [CH2]COC(C)=O + NC(=O)[CH]CC(=O)O | 85.1 |
| C-C | CC(=O)OCC[CH]C(N)=O + [CH2]C(=O)O | 80.8 |
| C-C | [CH2]C(CCOC(C)=O)C(N)=O + O=[C]O | 92.7 |
| C-O | CC(=O)OCCC(C[C]=O)C(N)=O + [OH] | 110.1 |
| C-C | CC(=O)OCC[CH]CC(=O)O + N[C]=O | 88.0 |
| C-N | CC(=O)OCCC([C]=O)CC(=O)O + [NH2] | 101.2 |
| C-H | [CH2]C(=O)OCCC(CC(=O)O)C(N)=O + [H] | 97.9 |
| C-H | CC(=O)O[CH]CC(CC(=O)O)C(N)=O + [H] | 100.2 |
| C-H | CC(=O)OC[CH]C(CC(=O)O)C(N)=O + [H] | 98.1 |
| C-H | CC(=O)OCC[C](CC(=O)O)C(N)=O + [H] | 90.0 |
| C-H | CC(=O)OCCC([CH]C(=O)O)C(N)=O + [H] | 93.7 |
| O-H | CC(=O)OCCC(CC([O])=O)C(N)=O + [H] | 107.7 |
| N-H | CC(=O)OCCC(CC(=O)O)C([NH])=O + [H] | 113.1 |

CC(=O)OCCC(CCl)N(C)C:

| bond | radicals formed | bond dissociation enthalpy (kcal/mol) |
| --- | --- | --- |
| C-C | [CH3] + CN(C)C(CCl)CCO[C]=O | 94.3 |
| C-O | C[C]=O + CN(C)C(CCl)CC[O] | 100.1 |
| C-O | CC([O])=O + [CH2]CC(CCl)N(C)C | 89.8 |
| C-C | [CH2]OC(C)=O + [CH2]C(CCl)N(C)C | 90.4 |
| C-C | [CH2]COC(C)=O + CN(C)[CH]CCl | 78.4 |
| C-C | CC(=O)OCC[CH]N(C)C + [CH2]Cl | 78.4 |
| C-Cl | [CH2]C(CCOC(C)=O)N(C)C + [Cl] | 84.7 |
| C-N | CC(=O)OCC[CH]CCl + C[N]C | 76.7 |
| C-N | C[N]C(CCl)CCOC(C)=O + [CH3] | 77.4 |
| C-H | [CH2]C(=O)OCCC(CCl)N(C)C + [H] | 98.5 |
| C-H | CC(=O)O[CH]CC(CCl)N(C)C + [H] | 99.6 |
| C-H | CC(=O)OC[CH]C(CCl)N(C)C + [H] | 99.9 |
| C-H | CC(=O)OCC[C](CCl)N(C)C + [H] | 88.6 |
| C-H | CC(=O)OCCC([CH]Cl)N(C)C + [H] | 97.0 |
| C-H | [CH2]N(C)C(CCl)CCOC(C)=O + [H] | 91.2 |